# Vibrations, calculated (isolated molecules, harmonic)

## C#CC(=C)CO/C=C\[SiH3], C7H10OSi

Frequencies (harmonic, cm-1): 32, 45, 86, 96, 113, 161, 255, 297, 332, 357, 456, 509, 534, 594, 632, 663, 676, 689, 742, 748, 796, 841, 939, 947, 954, 962, 964, 969, 987, 1063, 1150, 1226, 1260, 1327, 1387, 1413, 1439, 1496, 1657, 1674, 2159, 2240, 2253, 2254, 3027, 3105, 3138, 3166, 3192, 3266, 3462
Zero-point energy: 3.889 eV
Entropy at 298.15 K (vibrations below 60 cm^-1 counted as 60): 434.8 J/(mol K)
Rotational constants (GHz): 4.177, 0.561, 0.537

## C#CC(=C)CO/C=C/[Si](C)(C)C, C10H16OSi

Frequencies (harmonic, cm-1): 24, 32, 52, 91, 114, 146, 154, 172, 180, 189, 192, 200, 226, 248, 277, 296, 320, 347, 458, 515, 538, 563, 630, 639, 661, 675, 700, 701, 742, 754, 758, 814, 819, 843, 861, 864, 900, 932, 955, 986, 994, 1054, 1175, 1247, 1267, 1286, 1287, 1294, 1314, 1382, 1408, 1435, 1458, 1460, 1462, 1470, 1471, 1479, 1494, 1645, 1676, 2157, 3025, 3026, 3027, 3039, 3100, 3106, 3108, 3109, 3112, 3113, 3113, 3145, 3168, 3190, 3267, 3460
Zero-point energy: 6.236 eV
Entropy at 298.15 K (vibrations below 60 cm^-1 counted as 60): 530.0 J/(mol K)
Rotational constants (GHz): 1.342, 0.367, 0.342

## C#C/C=C\OCC(=C)C(=C)C, C10H12O

Frequencies (harmonic, cm-1): 21, 46, 64, 100, 116, 231, 232, 282, 313, 326, 335, 368, 444, 481, 537, 544, 564, 605, 654, 676, 739, 757, 790, 810, 910, 916, 925, 933, 937, 984, 1029, 1035, 1070, 1084, 1152, 1204, 1264, 1338, 1360, 1409, 1423, 1433, 1443, 1457, 1491, 1504, 1513, 1652, 1683, 1693, 2160, 3023, 3040, 3101, 3104, 3134, 3157, 3164, 3171, 3211, 3242, 3261, 3465
Zero-point energy: 5.152 eV
Entropy at 298.15 K (vibrations below 60 cm^-1 counted as 60): 452.7 J/(mol K)
Rotational constants (GHz): 2.922, 0.471, 0.441